Calculated reaction thermochemistry (gas phase, 298.15 K, from a machine-learned potential, ±0.03 eV)

reaction	type	heat of reaction (eV)
CS(=O)NCC(=O)O -> CNS(C)=O + O=C=O (carbon dioxide)	loss of carbon dioxide	-0.306
CS(=O)NCC(=O)O + ClCl (chlorine) -> CS(=O)NC(Cl)C(=O)O + Cl (hydrogen chloride)	chlorination of a saturated carbon	-1.143
N#Cc1c[nH]c(O)n1 + C (methane) -> C#N (hydrogen cyanide) + Cc1c[nH]c(O)n1	exchange of groups with methane	0.305
N#Cc1c[nH]c(O)n1 + O[N+](=O)[O-] (nitric acid) -> N#Cc1nc(O)[nH]c1[N+](=O)[O-] + O (water)	nitration of the aromatic ring with nitric acid	-1.010
CC(C)C=CCC1CC1 + Br (hydrogen bromide) -> CC(C)CC(Br)CC1CC1	addition of hydrogen bromide to the C=C bond	-0.791
CC(C)C=CCC1CC1 + [H][H] (hydrogen) -> CC(C)CCCC1CC1	hydrogenation of the C=C bond	-1.202
CC#CCC=[N+]=[N-] + [H][H] (hydrogen) -> CC=CCC=[N+]=[N-]	hydrogenation of the C#C bond to C=C	-1.727
CC#CCC=[N+]=[N-] + ClCl (chlorine) -> CC#CC(Cl)C=[N+]=[N-] + Cl (hydrogen chloride)	chlorination of a saturated carbon	-1.231
CCC1(C#N)CCNC1 + O (water) -> CCC1(C(N)=O)CCNC1	addition of water to the C≡N bond	-0.846
CCC1(C#N)CCNC1 + ClCl (chlorine) -> CCC1(C#N)CNCC1Cl + Cl (hydrogen chloride)	chlorination of a saturated carbon	-1.274
NCC1C=CC(C(F)F)C=C1 + Cl (hydrogen chloride) -> NCC1C=CC(C(F)F)CC1Cl	addition of hydrogen chloride to the C=C bond	-0.576
NCC1C=CC(C(F)F)C=C1 + [H][H] (hydrogen) -> NCC1C=CC(C(F)F)CC1	hydrogenation of the C=C bond	-1.155
NC(=O)C1NC(=O)NC1=O + ClCl (chlorine) -> NC(=O)C1(Cl)NC(=O)NC1=O + Cl (hydrogen chloride)	chlorination of a saturated carbon	-1.115
NC(=O)C1NC(=O)NC1=O + C (methane) -> CC1NC(=O)NC1=O + NC=O (formamide)	exchange of groups with methane	0.383
CC(=O)OC1CCC([SiH3])C1=O + C#N (hydrogen cyanide) -> CC(=O)OC1CCC([SiH3])C1(O)C#N	addition of hydrogen cyanide to the carbonyl group	-0.532
CC(=O)OC1CCC([SiH3])C1=O + ClCl (chlorine) -> CC(=O)OC1CCC([SiH3])(Cl)C1=O + Cl (hydrogen chloride)	chlorination of a saturated carbon	-1.135
COCC(C)(C)SC + C (methane) -> CCOC + CSC(C)C	exchange of groups with methane	0.204
COCC(C)(C)SC + OO (hydrogen peroxide) -> COCC(C)(C)S(C)=O + O (water)	oxidation of the sulfur atom with hydrogen peroxide	-2.287
FC(F)c1cnsc1 + O[N+](=O)[O-] (nitric acid) -> O=[N+]([O-])c1sncc1C(F)F + O (water)	nitration of the aromatic ring with nitric acid	-0.905
FC(F)c1cnsc1 + O[N+](=O)[O-] (nitric acid) -> O=[N+]([O-])c1nscc1C(F)F + O (water)	nitration of the aromatic ring with nitric acid	-1.041
O=C(C[N+](=O)[O-])c1cccc(O)c1 + C#N (hydrogen cyanide) -> N#CC(O)(C[N+](=O)[O-])c1cccc(O)c1	addition of hydrogen cyanide to the carbonyl group	-0.419
O=C(C[N+](=O)[O-])c1cccc(O)c1 + ClCl (chlorine) -> O=C(C[N+](=O)[O-])c1cc(O)cc(Cl)c1 + Cl (hydrogen chloride)	chlorination of the aromatic ring	-1.206
COc1ccc(CN(C)C(C)=O)cc1 + ClCl (chlorine) -> COc1ccc(CN(C)C(C)=O)cc1Cl + Cl (hydrogen chloride)	chlorination of the aromatic ring	-1.210
COc1ccc(CN(C)C(C)=O)cc1 + C (methane) -> CC (ethane) + COc1ccc(CN(C)C=O)cc1	exchange of groups with methane	0.275